## Conformers, calculated (gas phase, atoms numbered as in the SMILES, hydrogens last, ±0.4 kJ/mol)

### CN(c1cnn[nH]1)C(F)(F)C(F)(F)F

conformer: shape | ΔE (kJ/mol)
1: C1-N2-C3-C4 6°; C1-N2-C8-F9 165°; N2-C8-C11-F12 59° | 0.00
2: C1-N2-C3-C4 157°; C1-N2-C8-F9 -48°; N2-C8-C11-F12 57° | 9.94

19
CN(c1cnn[nH]1)C(F)(F)C(F)(F)F conformer 1, 0.00 kJ/mol
C -1.229 -0.403 -1.379
N -0.449 0.433 -0.464
C -0.643 0.131 0.887
C -1.353 -0.879 1.489
N -1.313 -0.684 2.838
N -0.617 0.377 3.098
N -0.218 0.893 1.919
C 0.843 0.825 -0.889
F 1.284 1.838 -0.110
F 0.780 1.266 -2.152
C 1.949 -0.259 -0.850
F 1.597 -1.284 -1.621
F 3.101 0.225 -1.287
F 2.112 -0.699 0.391
H -1.074 -0.058 -2.394
H -0.958 -1.457 -1.308
H -2.277 -0.283 -1.121
H -1.884 -1.703 1.052
H 0.350 1.720 1.899

19
CN(c1cnn[nH]1)C(F)(F)C(F)(F)F conformer 2, 9.94 kJ/mol
C -1.344 -0.847 -0.980
N 0.011 -0.544 -0.527
C 0.270 -0.714 0.837
C 1.418 -0.933 1.557
N 1.084 -1.060 2.870
N -0.203 -0.950 3.004
N -0.707 -0.724 1.775
C 0.715 0.482 -1.203
F 0.615 0.286 -2.529
F 2.010 0.443 -0.862
C 0.229 1.929 -0.938
F 0.267 2.192 0.362
F 0.979 2.812 -1.577
F -1.031 2.060 -1.356
H -1.372 -0.813 -2.063
H -1.584 -1.858 -0.660
H -2.092 -0.152 -0.591
H 2.433 -1.001 1.217
H -1.698 -0.610 1.665

### CN(c1cnn[nH]1)[C@@]12C[C@@H](S(N)(=O)=O)CC[C@H]1CNCS2

1: C1-N2-C3-C4 -61°; C1-N2-C8-C9 61°; C9-C10-S11-N12 -178°; C10-S11-N12-H30 119° | 0.00
2: C1-N2-C3-C4 105°; C1-N2-C8-C9 62°; C9-C10-S11-N12 65°; C10-S11-N12-H30 -129° | 0.60
3: C1-N2-C3-C4 -42°; C1-N2-C8-C9 -172°; C9-C10-S11-N12 -173°; C10-S11-N12-H30 -116°; hydrogen bond N7-H···O13 1.94 Å | 0.92
4: C1-N2-C3-C4 -103°; C1-N2-C8-C9 53°; C9-C10-S11-N12 -59°; C10-S11-N12-H30 -113° | 2.42
5: C1-N2-C3-C4 -119°; C1-N2-C8-C9 44°; C9-C10-S11-N12 -58°; C10-S11-N12-H30 -112° | 4.94